Conformers, computed (gas phase, atoms numbered as in the SMILES, hydrogens last, from a machine-learned potential, ±0.1 kcal/mol)

**CC[C@@]1([C@](C)(C#Cc2cnnc3c2CC3)[C@H](C)CBr)C[C@@](C)(Cl)C1**

conformer: shape | energy above the lowest (kcal/mol)
1: C1-C2-C3-C4 62°; C2-C3-C4-C5 -76°; C3-C4-C16-C17 -177°; C4-C16-C18-Br19 -167° | 0.00
2: C1-C2-C3-C4 -93°; C2-C3-C4-C5 -67°; C3-C4-C16-C17 -173°; C4-C16-C18-Br19 -167° | 0.47
3: C1-C2-C3-C4 62°; C2-C3-C4-C5 -73°; C3-C4-C16-C17 180°; C4-C16-C18-Br19 75° | 1.14
4: C1-C2-C3-C4 -81°; C2-C3-C4-C5 -62°; C3-C4-C16-C17 179°; C4-C16-C18-Br19 76° | 1.78
5: C1-C2-C3-C4 -60°; C2-C3-C4-C5 -169°; C3-C4-C16-C17 -60°; C4-C16-C18-Br19 83° | 2.48

**CC[C@@]1([C@](C)(C#Cc2cnnc3c2CC3)[C@@H](C)CBr)C[C@](C)(Cl)C1**

1: C1-C2-C3-C4 62°; C2-C3-C4-C5 -74°; C3-C4-C16-C17 56°; C4-C16-C18-Br19 167° | 0.00
2: C1-C2-C3-C4 -61°; C2-C3-C4-C5 -166°; C3-C4-C16-C17 176°; C4-C16-C18-Br19 164° | 0.00
3: C1-C2-C3-C4 -62°; C2-C3-C4-C5 -166°; C3-C4-C16-C17 177°; C4-C16-C18-Br19 163° | 0.04
4: C1-C2-C3-C4 62°; C2-C3-C4-C5 -74°; C3-C4-C16-C17 56°; C4-C16-C18-Br19 168° | 0.24
5: C1-C2-C3-C4 61°; C2-C3-C4-C5 -75°; C3-C4-C16-C17 63°; C4-C16-C18-Br19 -73° | 1.50